## Enthalpies of isomers (calculated, isolated molecules, 298.15 K)

### C7H8F3N3O (±0.6 kcal/mol)

isomer: ΔH relative to the lowest isomer listed (kcal/mol)
- NCc1c(CO)ncnc1C(F)(F)F: 0.0
- FC(F)(F)O[C@@H]1CCc2n[nH]nc2C1: 0.9
- CNCc1cncc(OC(F)(F)F)n1: 5.1
- FC(F)(F)O[C@@H]1CCc2nn[nH]c2C1: 5.3
- Cc1nncnc1O[C@@H](C)C(F)(F)F: 11.8
- COc1c(N)nnc(C(F)(F)F)c1C: 17.6

### C12H23N7O2 (±0.3 kcal/mol)

- CO[C@@H]1[C@H]2CNCC[C@@]2(NN)CN1CCCc1nnon1: 0.0
- CO[C@@H]1[C@@H]2CNCC[C@]2(NN)CN1CCCc1nnon1: 1.0
- CO[C@@H]1[C@@H]2CNCC[C@@]2(NN)CN1CCCc1nnon1: 1.7
- CO[C@@H]1[C@H]2CNCC[C@]2(NN)CN1CCCc1nnon1: 4.2

### C16H17N (±0.3 kcal/mol)

- N#Cc1ccc(/C=C(/C2CCC2)C2CC2)cc1: 0.0
- N#Cc1ccc(/C=C(\C2CCC2)C2CC2)cc1: 0.7

### C11H9FO (±0.2 kcal/mol)

- O=C/C=C/C=C/c1ccc(F)cc1: 0.0
- O=C/C=C\C=C\c1ccc(F)cc1: 2.5
- O=C/C=C/C=C\c1ccc(F)cc1: 4.2
- O=C/C=C\C=C/c1ccc(F)cc1: 5.4

### C11H13N2OP (±0.7 kcal/mol)

- COc1ccc2c(P(C)C)cncc2n1: 0.0
- CP(C)c1cc(-c2ccc(N)cc2)on1: 22.3

### C13H15F4NO2 (±0.3 kcal/mol)

- C[C@@H](c1ccc(F)cn1)[C@H]1COCC[C@@H]1OC(F)(F)F: 0.0
- C[C@@H](c1ccc(F)cn1)[C@@H]1COCC[C@@H]1OC(F)(F)F: 0.3
- C[C@@H](c1ccc(F)cn1)[C@@H]1COCC[C@H]1OC(F)(F)F: 0.5
- C[C@@H](c1ccc(F)cn1)[C@H]1COCC[C@H]1OC(F)(F)F: 0.8

### C8H16BrNO2S (±0.2 kcal/mol)

- C[C@@H]1[C@H](S(C)(=O)=O)CCC[C@@]1(N)Br: 0.0
- C[C@@H]1[C@@H](S(C)(=O)=O)CCC[C@]1(N)Br: 0.2
- C[C@@H]1[C@@H](S(C)(=O)=O)CCC[C@@]1(N)Br: 0.3
- C[C@@H]1[C@H](S(C)(=O)=O)CCC[C@]1(N)Br: 6.9

### C3H6N2O (±0.16 kcal/mol)

- N[N@@]1C[C@@H]1C=O: 0.0
- N[N@@]1C[C@H]1C=O: 1.1